**Computed conformers (gas phase, atoms numbered as in the SMILES, hydrogens last, ±0.1 kcal/mol)**

**NC(=O)c1cc(C2CC2)on1**

| conformer | shape | relative energy (kcal/mol) |
| --- | --- | --- |
| 1 | H12-N1-C2-O3 -1°; N1-C2-C4-C5 -179°; C5-C6-C7-C8 4° | 0.00 |
| 2 | H12-N1-C2-O3 -179°; N1-C2-C4-C5 180°; C5-C6-C7-C8 -34° | 0.04 |

**O=C(Nc1ccnnc1)c1conn1**

| conformer | shape | relative energy (kcal/mol) |
| --- | --- | --- |
| 1 | O1-C2-N3-C4 0°; C2-N3-C4-C5 0°; O1-C2-C10-C11 0° | 0.00 |
| 2 | O1-C2-N3-C4 0°; C2-N3-C4-C5 -179°; O1-C2-C10-C11 0° | 1.22 |
| 3 | O1-C2-N3-C4 0°; C2-N3-C4-C5 -1°; O1-C2-C10-C11 -180° | 7.15 |

**COc1cccc(SC[C@@H](Cl)[P@](C)c2cnnnc2O)c1**

| conformer | shape | relative energy (kcal/mol) |
| --- | --- | --- |
| 1 | C1-O2-C3-C4 1°; C6-C7-S8-C9 118°; C7-S8-C9-C10 -55°; S8-C9-C10-Cl11 -177°; C9-C10-P12-C13 -64° | 0.00 |
| 2 | C1-O2-C3-C4 180°; C6-C7-S8-C9 -22°; C7-S8-C9-C10 -64°; S8-C9-C10-Cl11 -173°; C9-C10-P12-C13 -166° | 0.20 |
| 3 | C1-O2-C3-C4 0°; C6-C7-S8-C9 62°; C7-S8-C9-C10 94°; S8-C9-C10-Cl11 175°; C9-C10-P12-C13 -65° | 0.22 |
| 4 | C1-O2-C3-C4 -180°; C6-C7-S8-C9 21°; C7-S8-C9-C10 64°; S8-C9-C10-Cl11 70°; C9-C10-P12-C13 -71° | 1.00 |